Acidities of FC(F)(F)CCc1cccc(S)c1 (computed, gas phase, 298.15 K, machine-learned potential, ±0.6 kcal/mol)

| ion formed | atom | deprotonation enthalpy (kcal/mol) |
| --- | --- | --- |
| FC(F)(F)CCc1cccc([S-])c1 | S | 335.0 |